# Reaction energies, computed (gas phase, 298.15 K, from a machine-learned potential, ±0.6 kcal/mol)

reaction	type	reaction enthalpy (kcal/mol)	Gibbs energy of reaction (kcal/mol)	log10 K
O=Cc1ccncc1Cl + NO = ON=Cc1ccncc1Cl + O	oxime formation	-14.8	-13.5	9.9
O=Cc1ccncc1F + CN = CN=Cc1ccncc1F + O	imine formation with methylamine	-7.5	-6.3	4.6
O=Cc1ccncc1O + O[N+](=O)[O-] = O=Cc1cc([N+](=O)[O-])ncc1O + O	nitration of the aromatic ring with nitric acid	-28.1	-26.8	19.7
O=Cc1ccncc1[N+](=O)[O-] + 3 [H][H] = Nc1cnccc1C=O + 2 O	reduction of the nitro group with hydrogen	-121.3	-117.6	86.2